Enthalpies of isomers (calculated, gas phase, 298.15 K):

C16H28N4O3 (±1.4 kJ/mol):

isomer	ΔH relative to the lowest isomer listed (kJ/mol)
CCC[C@]1(NC(=O)c2ncon2)C[C@H]([C@@H](CC)CO)CCCN1	0
CCC[C@]1(NC(=O)c2ncon2)C[C@@H]([C@H](CC)CO)CCCN1	3
CCC[C@]1(NC(=O)c2ncon2)C[C@H]([C@H](CC)CO)CCCN1	15
CCC[C@]1(NC(=O)c2ncon2)C[C@@H]([C@@H](CC)CO)CCCN1	19

C8H6F3N3 (±3 kJ/mol):

isomer	ΔH relative to the lowest isomer listed (kJ/mol)
Nc1nc2ccc(C(F)(F)F)cc2[nH]1	0
Nc1ccc2nc(C(F)(F)F)[nH]c2c1	39
[N-]=[N+]=NCc1ccc(C(F)(F)F)cc1	242
C[C@]1(C(F)(F)F)c2[nH]ncc2[C@@H]1C#N	306

C8H10O4 (±0.9 kJ/mol):

isomer	ΔH relative to the lowest isomer listed (kJ/mol)
C=C/C=C(\OC(C)=O)C(=O)CO	0
C=C/C=C(/OC(C)=O)C(=O)CO	10